Conformers of CC(=O)O[C@H](Cc1ccncc1)c1cccs1, calculated (isolated molecules, atoms numbered as in the SMILES, hydrogens last, from a machine-learned potential, ±0.004 eV)

conformer,shape,ΔE (eV)
1,C1-C2-O4-C5 -180°; C2-O4-C5-C6 -82°; O4-C5-C6-C7 175°; C5-C6-C7-C8 92°; O4-C5-C13-C14 -134°,0.000
2,C1-C2-O4-C5 -175°; C2-O4-C5-C6 -155°; O4-C5-C6-C7 175°; C5-C6-C7-C8 -82°; O4-C5-C13-C14 -126°,0.018
3,C1-C2-O4-C5 -180°; C2-O4-C5-C6 -152°; O4-C5-C6-C7 62°; C5-C6-C7-C8 -96°; O4-C5-C13-C14 -102°,0.021
4,C1-C2-O4-C5 180°; C2-O4-C5-C6 -79°; O4-C5-C6-C7 -56°; C5-C6-C7-C8 -85°; O4-C5-C13-C14 20°,0.045